# Computed reaction enthalpies from bond strengths (isolated molecules, 298.15 K, bond dissociation enthalpies in kJ/mol, ±1.8 kJ/mol)

FC(F)(F)N1CC1 + [H][H] (hydrogen) -> FC(F)N1CC1 + F (hydrogen fluoride)
Broken: C-F in FC(F)(F)N1CC1 526.3, H-H in [H][H] (hydrogen) 435.4
Formed: C-H in FC(F)N1CC1 421.1, F-H in F (hydrogen fluoride) 570.3
ΔH = 961.7 - 991.4 = -29.7 kJ/mol